Reaction thermochemistry, computed (gas phase, 298.15 K, ±0.03 eV):

reaction: ΔH (eV); ΔG (eV); log10 K
- C=CC=CCS(C)(=O)=O + bromine, BrBr → C=CC(Br)C(Br)CS(C)(=O)=O: -0.934; -0.415; 7.0
- C=CC=CCS(C)(=O)=O + hydrogen, [H][H] → C=CCCCS(C)(=O)=O: -1.038; -0.645; 10.9
- C=CC=CCS(C)(=O)=O + 1,3-butadiene, C=CC=C → CS(=O)(=O)CC=CC1CC=CCC1: -1.561; -0.920; 15.6
- C=CC=CCS(C)(=O)=O + bromine, BrBr → CS(=O)(=O)CC=CC(Br)CBr: -1.088; -0.588; 9.9
- C=CC=CCS(C)(=O)=O + hydrogen chloride, Cl → C=CCC(Cl)CS(C)(=O)=O: -0.407; 0.082; -1.4
- C=CC=CCS(C)(=O)=O + methane, C → 1,3-butadiene, C=CC=C + CCS(C)(=O)=O: 0.233; 0.167; -2.8
- C=CC=CCS(C)(=O)=O + hydrogen, [H][H] → CCC=CCS(C)(=O)=O: -1.148; -0.781; 13.2
- C=CC=CCS(C)(=O)=O + 1,3-butadiene, C=CC=C → C=CC1CC=CCC1CS(C)(=O)=O: -1.509; -0.838; 14.2
- C=CC=CC[N+](=O)[O-] + chlorine, ClCl → C=CC=CC(Cl)[N+](=O)[O-] + hydrogen chloride, Cl: -1.073; -1.044; 17.7
- C=CC=CC[N+](=O)[O-] + hydrogen chloride, Cl → O=[N+]([O-])CC=CCCCl: -0.466; -0.004; 0.1
- C=CC=CC[N+](=O)[O-] + bromine, BrBr → C=CC(Br)C(Br)C[N+](=O)[O-]: -0.990; -0.483; 8.2
- C=CC=CC[N+](=O)[O-] + hydrogen bromide, Br → CC(Br)C=CC[N+](=O)[O-]: -0.650; -0.186; 3.1
- C=CC=CC[N+](=O)[O-] + bromine, BrBr → O=[N+]([O-])CC=CC(Br)CBr: -1.060; -0.568; 9.6
- C=CC=CC[N+](=O)[O-] + 1,3-butadiene, C=CC=C → O=[N+]([O-])CC=CC1CC=CCC1: -1.573; -0.939; 15.9
- C=CC=CC[N+](=O)[O-] + water, O → CC(O)C=CC[N+](=O)[O-]: -0.345; 0.135; -2.3
- C=CC=CC[N+](=O)[O-] + methane, C → propene, C=CC + C=CC[N+](=O)[O-]: 0.375; 0.284; -4.8